Relaxed molecules: computed positions (Å); atoms in the order of the SMILES, hydrogens last

CC1=NNCC1

atom x y z
C1 1.973 0.636 0.236
C2 0.615 0.167 -0.144
N3 0.369 -0.378 -1.277
N4 -1.018 -0.590 -1.381
C5 -1.563 -0.619 -0.015
C6 -0.627 0.353 0.694
H7 2.294 0.178 1.172
H8 2.685 0.390 -0.546
H9 1.975 1.717 0.388
H10 -1.168 -1.442 -1.902
H11 -1.474 -1.615 0.431
H12 -2.606 -0.314 -0.010
H13 -0.476 0.130 1.748
H14 -0.976 1.386 0.608

Double bond: C2=N3

Angles: C1–C2–N3 122°, C1–C2–C6 125°, N3–C2–C6 113°, C2–N3–N4 109°, N3–N4–C5 107°, N4–C5–C6 101°, C2–C6–C5 100°

CC#CC/C(O)=C\c1ccc(Cl)cc1

atom x y z
C1 -2.205 2.306 -3.115
C2 -1.039 1.608 -2.579
C3 -0.074 1.027 -2.150
C4 1.083 0.304 -1.616
C5 0.791 -1.148 -1.376
O6 0.855 -1.847 -2.544
C7 0.544 -1.730 -0.193
C8 0.422 -1.053 1.103
C9 -0.213 0.185 1.255
C10 -0.303 0.797 2.500
C11 0.230 0.161 3.611
Cl12 0.117 0.918 5.166
C13 0.841 -1.080 3.498
C14 0.929 -1.677 2.248
H15 -2.131 2.400 -4.196
H16 -2.287 3.305 -2.691
H17 -3.118 1.762 -2.883
H18 1.906 0.356 -2.330
H19 1.415 0.767 -0.688
H20 0.596 -2.757 -2.379
H21 0.448 -2.812 -0.177
H22 -0.665 0.667 0.398
H23 -0.796 1.751 2.610
H24 1.243 -1.566 4.375
H25 1.409 -2.642 2.156

Double bond: C5=C7
Triple bond: C2#C3
Aromatic bonds: C8:C9, C8:C14, C9:C10, C10:C11, C11:C13, C13:C14

Angles: C1–C2–C3 179°, C2–C3–C4 179°, C3–C4–C5 112°, C4–C5–O6 110°, C4–C5–C7 127°, O6–C5–C7 123°, C5–C7–C8 126°, C7–C8–C9 123°, C7–C8–C14 119°, C9–C8–C14 118°, C8–C9–C10 121°, C9–C10–C11 119°, C10–C11–Cl12 120°, C10–C11–C13 121°, Cl12–C11–C13 119°, C11–C13–C14 119°, C8–C14–C13 121°

C5=C7 E: O6 and C8 on opposite sides

COc1ccc(CC(=O)/C=C(/O)C(C)=O)cc1

atom x y z
C1 -2.284 -1.530 3.566
O2 -1.097 -2.037 2.986
C3 -0.879 -1.747 1.677
C4 0.315 -2.234 1.140
C5 0.629 -1.991 -0.184
C6 -0.238 -1.265 -1.009
C7 0.162 -0.935 -2.426
C8 1.071 0.280 -2.364
O9 2.278 0.157 -2.324
C10 0.380 1.587 -2.326
C11 0.604 2.626 -1.502
O12 -0.092 3.763 -1.685
C13 1.485 2.703 -0.279
C14 2.252 1.538 0.249
O15 1.486 3.783 0.290
C16 -1.421 -0.786 -0.460
C17 -1.753 -1.021 0.874
H18 -2.268 -1.846 4.604
H19 -2.312 -0.441 3.516
H20 -3.169 -1.939 3.075
H21 0.978 -2.797 1.780
H22 1.562 -2.361 -0.590
H23 -0.722 -0.721 -3.025
H24 0.718 -1.756 -2.876
H25 -0.416 1.719 -3.050
H26 0.201 4.355 -0.970
H27 2.638 1.805 1.229
H28 1.616 0.656 0.323
H29 3.067 1.290 -0.426
H30 -2.105 -0.218 -1.078
H31 -2.683 -0.636 1.262

Double bonds: C8=O9, C10=C11, C13=O15
Aromatic bonds: C3:C4, C3:C17, C4:C5, C5:C6, C6:C16, C16:C17

Angles: C1–O2–C3 117°, O2–C3–C4 116°, O2–C3–C17 125°, C4–C3–C17 120°, C3–C4–C5 120°, C4–C5–C6 121°, C5–C6–C7 120°, C5–C6–C16 118°, C7–C6–C16 121°, C6–C7–C8 107°, C7–C8–O9 121°, C7–C8–C10 115°, O9–C8–C10 124°, C8–C10–C11 128°, C10–C11–O12 119°, C10–C11–C13 129°, O12–C11–C13 112°, C11–C13–C14 123°, C11–C13–O15 115°, C14–C13–O15 122°, C6–C16–C17 122°, C3–C17–C16 119°

C10=C11 E: C8 and O12 on opposite sides

C=C[C@H](O/C=C/C#N)c1ccc(OC)cc1

atom x y z
C1 -2.134 1.989 1.831
C2 -1.046 2.601 1.376
C3 0.077 1.923 0.643
O4 0.333 2.765 -0.499
C5 1.493 2.607 -1.145
C6 2.459 1.706 -0.893
C7 3.643 1.720 -1.684
N8 4.615 1.718 -2.317
C9 -0.211 0.504 0.239
C10 0.307 -0.555 0.969
C11 0.017 -1.878 0.637
C12 -0.804 -2.139 -0.455
O13 -1.149 -3.380 -0.878
C14 -0.614 -4.476 -0.159
C15 -1.329 -1.078 -1.200
C16 -1.038 0.226 -0.852
H17 -2.297 0.931 1.677
H18 -2.889 2.539 2.375
H19 -0.901 3.662 1.539
H20 0.973 1.946 1.274
H21 1.597 3.326 -1.945
H22 2.379 0.947 -0.133
H23 0.949 -0.356 1.819
H24 0.439 -2.678 1.224
H25 -0.999 -5.367 -0.643
H26 0.476 -4.479 -0.204
H27 -0.936 -4.459 0.883
H28 -1.962 -1.306 -2.046
H29 -1.449 1.042 -1.430

Double bonds: C1=C2, C5=C6
Triple bond: C7#N8
Aromatic bonds: C9:C10, C9:C16, C10:C11, C11:C12, C12:C15, C15:C16

Angles: C1–C2–C3 125°, C2–C3–O4 105°, C2–C3–C9 114°, O4–C3–C9 112°, C3–O4–C5 118°, O4–C5–C6 128°, C5–C6–C7 119°, C6–C7–N8 179°, C3–C9–C10 121°, C3–C9–C16 121°, C10–C9–C16 119°, C9–C10–C11 121°, C10–C11–C12 119°, C11–C12–O13 125°, C11–C12–C15 120°, O13–C12–C15 116°, C12–O13–C14 117°, C12–C15–C16 120°, C9–C16–C15 121°

C3 [C@H]: H20, O4, C9 anticlockwise seen from C2
C5=C6 E: O4 and C7 on opposite sides